Calculated interaction energies (gas phase, molecules kept rigid in the shapes that they have in contact, zero with the same shapes far apart, ±0.4 kJ/mol):

C#CC[SiH3] and N#Cc1ccccc1, Si···C:

distance (Å)	energy (kJ/mol)
3.36	-8
3.56	-16
3.76	-18
3.96	-17
4.16	-15
4.46	-11
4.76	-8
5.26	-5
5.76	-3
6.76	-1
7.76	-1
9.76	0

[F-] and C=C, F···H:

distance (Å)	energy (kJ/mol)
1.33	-21
1.53	-45
1.73	-50
1.93	-47
2.13	-41
2.43	-33
2.73	-25
3.23	-17
3.73	-11
4.73	-6
5.73	-3
7.73	-1

NC(=S)NCO and C1CCOC1, H···O:

distance (Å)	energy (kJ/mol)
1.37	-17
1.57	-44
1.77	-50
1.97	-47
2.17	-41
2.47	-32
2.77	-24
3.27	-15
3.77	-10
4.77	-5
5.77	-2
7.77	-1

CC/C=[N+](/C)[O-] and CC(=O)O, O···H:

distance (Å)	energy (kJ/mol)
1.30	-8
1.50	-38
1.70	-45
1.90	-41
2.10	-35
2.40	-26
2.70	-18
3.20	-10
3.70	-6
4.70	-2
5.70	-1
7.70	0

O=C(CO)CCl and Cc1ccccc1, Cl···C:

distance (Å)	energy (kJ/mol)
3.39	-14
3.59	-25
3.79	-28
3.99	-26
4.19	-23
4.49	-18
4.79	-14
5.29	-8
5.79	-5
6.79	-2
7.79	-1
9.79	0

C=C(C)CN and Clc1ccccc1, C···Cl:

distance (Å)	energy (kJ/mol)
3.32	-7
3.52	-14
3.72	-16
3.92	-15
4.12	-13
4.42	-10
4.72	-7
5.22	-4
5.72	-2
6.72	-1
7.72	0
9.72	0